# Bond dissociation enthalpy by substituent (computed, isolated molecules, 298.15 K, from a machine-learned potential, ±0.02 eV)

substituent	molecule	product	bond dissociation enthalpy (eV)
silyl	CC(=O)OCC(=O)CC(O)[SiH3]	[CH2]C(=O)COC(C)=O + O[CH][SiH3]	3.367
cyclobutyl	CC(=O)OCC(=O)CC(O)C1CCC1	[CH2]C(=O)COC(C)=O + O[CH]C1CCC1	3.600
hydroxymethyl	CC(=O)OCC(=O)CC(O)CO	[CH2]C(=O)COC(C)=O + O[CH]CO	3.614
propargyl	C#CCC(O)CC(=O)COC(C)=O	C#CC[CH]O + [CH2]C(=O)COC(C)=O	3.654
H	CC(=O)OCC(=O)CCO	[CH2]C(=O)COC(C)=O + [CH2]O	3.669
fluoro	CC(=O)OCC(=O)CC(O)F	[CH2]C(=O)COC(C)=O + O[CH]F	3.817